Bond lengths and angles, calculated (gas phase, atoms numbered as in the SMILES, hydrogens last):

**OB(O)c1cccc2ccnnc12**

| bond | length (Å) |
| --- | --- |
| O1-B2 | 1.350 |
| B2-O3 | 1.365 |
| B2-C4 | 1.579 |
| C4:C5 | 1.376 |
| C5:C6 | 1.417 |
| C6:C7 | 1.367 |
| C7:C8 | 1.417 |
| C8:C9 | 1.402 |
| C9:C10 | 1.371 |
| C10:N11 | 1.355 |
| N11:N12 | 1.301 |
| N12:C13 | 1.364 |
| C13:C4 | 1.430 |
| C13:C8 | 1.415 |
| O1-H14 | 0.975 |
| O3-H15 | 0.959 |
| C5-H16 | 1.081 |
| C6-H17 | 1.081 |
| C7-H18 | 1.082 |
| C9-H19 | 1.082 |
| C10-H20 | 1.080 |

| angle | value (degrees) |
| --- | --- |
| O1-B2-O3 | 120.2 |
| O1-B2-C4 | 123.2 |
| O3-B2-C4 | 116.6 |
| B2-C4-C5 | 120.1 |
| B2-C4-C13 | 122.7 |
| C5-C4-C13 | 117.2 |
| C4-C5-C6 | 122.2 |
| C5-C6-C7 | 120.6 |
| C6-C7-C8 | 119.5 |
| C7-C8-C9 | 124.1 |
| C7-C8-C13 | 119.5 |
| C9-C8-C13 | 116.4 |
| C8-C9-C10 | 118.0 |
| C9-C10-N11 | 123.5 |

**OB(O)c1cccc2cncnc12**

| bond | length (Å) |
| --- | --- |
| O1-B2 | 1.365 |
| B2-O3 | 1.352 |
| B2-C4 | 1.576 |
| C4:C5 | 1.381 |
| C5:C6 | 1.413 |
| C6:C7 | 1.370 |
| C7:C8 | 1.413 |
| C8:C9 | 1.412 |
| C9:N10 | 1.313 |
| N10:C11 | 1.357 |
| C11:N12 | 1.310 |
| N12:C13 | 1.368 |
| C13:C4 | 1.424 |
| C13:C8 | 1.412 |
| O1-H14 | 0.959 |
| O3-H15 | 0.973 |
| C5-H16 | 1.082 |
| C6-H17 | 1.081 |
| C7-H18 | 1.082 |
| C9-H19 | 1.085 |
| C11-H20 | 1.082 |

| angle | value (degrees) |
| --- | --- |
| O1-B2-O3 | 120.3 |
| O1-B2-C4 | 117.0 |
| O3-B2-C4 | 122.8 |
| B2-C4-C5 | 120.5 |
| B2-C4-C13 | 122.3 |
| C5-C4-C13 | 117.2 |
| C4-C5-C6 | 122.6 |
| C5-C6-C7 | 120.2 |
| C6-C7-C8 | 119.4 |
| C7-C8-C9 | 123.3 |
| C7-C8-C13 | 120.1 |
| C9-C8-C13 | 116.6 |
| C8-C9-N10 | 123.2 |
| C9-N10-C11 | 115.6 |

**OB(O)c1cccc2ncncc12**

| bond | length (Å) |
| --- | --- |
| O1-B2 | 1.366 |
| B2-O3 | 1.360 |
| B2-C4 | 1.572 |
| C4:C5 | 1.381 |
| C5:C6 | 1.413 |
| C6:C7 | 1.368 |
| C7:C8 | 1.415 |
| C8:N9 | 1.363 |
| N9:C10 | 1.309 |
| C10:N11 | 1.358 |
| N11:C12 | 1.314 |
| C12:C13 | 1.419 |
| C13:C4 | 1.430 |
| C13:C8 | 1.413 |
| O1-H14 | 0.957 |
| O3-H15 | 0.960 |
| C5-H16 | 1.084 |
| C6-H17 | 1.081 |
| C7-H18 | 1.080 |
| C10-H19 | 1.082 |
| C12-H20 | 1.081 |

| angle | value (degrees) |
| --- | --- |
| O1-B2-O3 | 117.3 |
| O1-B2-C4 | 122.1 |
| O3-B2-C4 | 120.5 |
| B2-C4-C5 | 118.4 |
| B2-C4-C13 | 124.4 |
| C5-C4-C13 | 117.2 |
| C4-C5-C6 | 122.4 |
| C5-C6-C7 | 120.4 |
| C6-C7-C8 | 119.5 |
| C7-C8-N9 | 118.3 |
| C7-C8-C13 | 119.9 |
| N9-C8-C13 | 121.8 |
| C8-N9-C10 | 116.3 |
| N9-C10-N11 | 127.5 |

**OB(O)c1ccccc1/C=N/c1ccccc1**

| bond | length (Å) |
| --- | --- |
| O1-B2 | 1.374 |
| B2-O3 | 1.362 |
| B2-C4 | 1.584 |
| C4:C5 | 1.394 |
| C5:C6 | 1.395 |
| C6:C7 | 1.389 |
| C7:C8 | 1.390 |
| C8:C9 | 1.394 |
| C9-C10 | 1.462 |
| C10=N11 | 1.276 |
| N11-C12 | 1.407 |
| C12:C13 | 1.396 |
| C13:C14 | 1.388 |
| C14:C15 | 1.392 |
| C15:C16 | 1.391 |
| C16:C17 | 1.390 |
| C9:C4 | 1.406 |
| C17:C12 | 1.397 |
| O1-H18 | 0.957 |
| O3-H19 | 0.960 |
| C5-H20 | 1.083 |
| C6-H21 | 1.081 |
| C7-H22 | 1.081 |
| C8-H23 | 1.083 |
| C10-H24 | 1.094 |
| C13-H25 | 1.081 |
| C14-H26 | 1.081 |
| C15-H27 | 1.080 |
| C16-H28 | 1.081 |
| C17-H29 | 1.081 |

| angle | value (degrees) |
| --- | --- |
| O1-B2-O3 | 117.9 |
| O1-B2-C4 | 122.2 |
| O3-B2-C4 | 118.4 |
| B2-C4-C5 | 120.3 |
| B2-C4-C9 | 122.1 |
| C5-C4-C9 | 117.6 |
| C4-C5-C6 | 121.4 |
| C5-C6-C7 | 120.2 |
| C6-C7-C8 | 119.4 |
| C7-C8-C9 | 120.2 |
| C8-C9-C10 | 119.9 |
| C8-C9-C4 | 121.2 |
| C10-C9-C4 | 118.9 |
| C9-C10-N11 | 119.5 |